# Enthalpies of isomers, computed (isolated molecules, 298.15 K)

## C14H14N2 (±0.7 kcal/mol)

isomer: relative enthalpy (kcal/mol)
- c1ccc(-c2nccc(C3CCC3)n2)cc1: 9.3
- C=CCc1nccc(-c2ccc(C)cc2)n1: 5.0
- C=C(C)c1nccc(-c2ccc(C)cc2)n1: 0.0
- C=CCc1nccc(Cc2ccccc2)n1: 9.0

## C13H14O (±0.2 kcal/mol)

- C=CC/C=C/C=C\Oc1ccccc1: 0.0
- C=CC/C=C/C=C/Oc1ccccc1: 0.4
- C=CC/C=C\C=C/Oc1ccccc1: 1.1
- C=CC/C=C\C=C\Oc1ccccc1: 1.4

## C7H9NO2 (±0.5 kcal/mol)

- C#CCOC(=O)[C@@H](N)C=C: 41.1
- COc1ccnc(OC)c1: 0.0
- C=C/C=C(\N)C(=O)[C@@H]1CO1: 36.5
- C[C@H]1C=C[C@@H]([N+](=O)[O-])C=C1: 63.7

## C14H22N4OS (±0.3 kcal/mol)

- C#CN1C[C@@H]2NCS[C@@]3(CN)CC[C@@H]3[C@H]2[C@@H]1NC(C)=O: 3.7
- C#CN1C[C@@H]2NCS[C@@]3(CN)CC[C@@H]3[C@H]2[C@H]1NC(C)=O: 4.0
- C#CN1C[C@@H]2NCS[C@@]3(CN)CC[C@H]3[C@@H]2[C@H]1NC(C)=O: 0.0
- C#CN1C[C@@H]2NCS[C@@]3(CN)CC[C@@H]3[C@@H]2[C@@H]1NC(C)=O: 10.0

## C10H11F2N3O3 (±0.8 kcal/mol)

- C#Cn1nc(N(C)CC(=O)OCOC)c(F)c1F: 54.0
- N[C@@H](C(=O)NCc1ccc([N+](=O)[O-])cc1)C(F)F: 0.0

## C12H21NO2 (±0.2 kcal/mol)

- CO[C@@]12CCCC[C@@H]1[C@@H](C(N)=O)CCC2: 3.1
- CO[C@@]12CCCC[C@H]1[C@@H](C(N)=O)CCC2: 3.2
- CO[C@@]12CCCC[C@H]1[C@H](C(N)=O)CCC2: 0.0
- CO[C@@]12CCCC[C@@H]1[C@H](C(N)=O)CCC2: 6.9

## C7H15NO2Si (±0.5 kcal/mol)

- C[Si](C)(C)COC(=N)CC=O: 23.9
- C/N=C(\C[Si](C)(C)C)C(=O)O: 0.0
- C[Si](C)(C)CC(=N)OCC=O: 17.7
- CO/C(C[SiH3])=N/CCC(C)=O: 47.7
- C[Si](C)(C)CN(C=O)CC=O: 15.6

## C13H16F3N3O2S2 (±0.3 kcal/mol)

- O=[N+]([O-])[C@@H]1c2cn[nH]c2CC[C@H]1SC[C@@H]1C[C@@H](C(F)(F)F)CS1: 0.0
- O=[N+]([O-])[C@@H]1c2cn[nH]c2CC[C@@H]1SC[C@@H]1C[C@H](C(F)(F)F)CS1: 0.3
- O=[N+]([O-])[C@@H]1c2cn[nH]c2CC[C@@H]1SC[C@H]1C[C@H](C(F)(F)F)CS1: 0.6
- O=[N+]([O-])[C@@H]1c2cn[nH]c2CC[C@@H]1SC[C@@H]1C[C@@H](C(F)(F)F)CS1: 0.1